Reaction enthalpies from bond strengths, calculated (gas phase, 298.15 K, bond dissociation enthalpies in kJ/mol, ±2 kJ/mol):

C=COCC(=C)C(=C)C + CCl -> C + C=COC(Cl)C(=C)C(=C)C: ΔH -19 kJ/mol
  broken: H-C in C=COCC(=C)C(=C)C 359, C-Cl in CCl 350
  formed: H-C in C 438, C-Cl in C=COC(Cl)C(=C)C(=C)C 290

C=COCC(=C)CCO + N -> NCO + C=COCC(=C)C: ΔH 20 kJ/mol
  broken: C-C in C=COCC(=C)CCO 314, N-H in N 449
  formed: C-N in NCO 369, C-H in C=COCC(=C)C 374